Computed bond lengths and angles (isolated molecules, atoms numbered as in the SMILES, hydrogens last)

**COC(=O)CSCNC(C)=O**

{"bond": "C1-O2", "length_angstrom": 1.434}
{"bond": "O2-C3", "length_angstrom": 1.332}
{"bond": "C3=O4", "length_angstrom": 1.211}
{"bond": "C3-C5", "length_angstrom": 1.500}
{"bond": "C5-S6", "length_angstrom": 1.811}
{"bond": "S6-C7", "length_angstrom": 1.827}
{"bond": "C7-N8", "length_angstrom": 1.429}
{"bond": "N8-C9", "length_angstrom": 1.364}
{"bond": "C9-C10", "length_angstrom": 1.508}
{"bond": "C9=O11", "length_angstrom": 1.216}

{"angle": "C1-O2-C3", "value_degrees": 114.7}
{"angle": "O2-C3-O4", "value_degrees": 123.7}
{"angle": "O2-C3-C5", "value_degrees": 112.7}
{"angle": "O4-C3-C5", "value_degrees": 123.6}
{"angle": "C3-C5-S6", "value_degrees": 111.2}
{"angle": "C5-S6-C7", "value_degrees": 100.2}
{"angle": "S6-C7-N8", "value_degrees": 114.9}
{"angle": "C7-N8-C9", "value_degrees": 121.7}
{"angle": "N8-C9-C10", "value_degrees": 115.4}
{"angle": "N8-C9-O11", "value_degrees": 122.3}
{"angle": "C10-C9-O11", "value_degrees": 122.4}

**O=C1C[C@H](c2ccccc2)CCN1S**

{"bond": "O1=C2", "length_angstrom": 1.226}
{"bond": "C2-C3", "length_angstrom": 1.515}
{"bond": "C3-C4", "length_angstrom": 1.523}
{"bond": "C4-C5", "length_angstrom": 1.514}
{"bond": "C5:C6", "length_angstrom": 1.398}
{"bond": "C6:C7", "length_angstrom": 1.388}
{"bond": "C7:C8", "length_angstrom": 1.392}
{"bond": "C8:C9", "length_angstrom": 1.388}
{"bond": "C9:C10", "length_angstrom": 1.394}
{"bond": "C4-C11", "length_angstrom": 1.531}
{"bond": "C11-C12", "length_angstrom": 1.515}
{"bond": "C12-N13", "length_angstrom": 1.461}
{"bond": "N13-S14", "length_angstrom": 1.722}
{"bond": "N13-C2", "length_angstrom": 1.360}
{"bond": "C10:C5", "length_angstrom": 1.394}

{"angle": "O1-C2-C3", "value_degrees": 120.8}
{"angle": "O1-C2-N13", "value_degrees": 121.9}
{"angle": "C3-C2-N13", "value_degrees": 117.3}
{"angle": "C2-C3-C4", "value_degrees": 115.4}
{"angle": "C3-C4-C5", "value_degrees": 114.4}
{"angle": "C3-C4-C11", "value_degrees": 107.6}
{"angle": "C5-C4-C11", "value_degrees": 110.9}
{"angle": "C4-C5-C6", "value_degrees": 118.4}
{"angle": "C4-C5-C10", "value_degrees": 123.2}
{"angle": "C6-C5-C10", "value_degrees": 118.4}
{"angle": "C5-C6-C7", "value_degrees": 121.2}
{"angle": "C6-C7-C8", "value_degrees": 119.9}
{"angle": "C7-C8-C9", "value_degrees": 119.5}
{"angle": "C8-C9-C10", "value_degrees": 120.4}

**CC(=O)N/C=C/[N+](=O)[O-]**

{"bond": "C1-C2", "length_angstrom": 1.505}
{"bond": "C2=O3", "length_angstrom": 1.210}
{"bond": "C2-N4", "length_angstrom": 1.383}
{"bond": "N4-C5", "length_angstrom": 1.379}
{"bond": "C5=C6", "length_angstrom": 1.337}
{"bond": "C6-N7", "length_angstrom": 1.448}
{"bond": "N7=O8", "length_angstrom": 1.226}
{"bond": "N7-O9", "length_angstrom": 1.224}

{"angle": "C1-C2-O3", "value_degrees": 123.5}
{"angle": "C1-C2-N4", "value_degrees": 114.6}
{"angle": "O3-C2-N4", "value_degrees": 121.9}
{"angle": "C2-N4-C5", "value_degrees": 125.9}
{"angle": "N4-C5-C6", "value_degrees": 127.2}
{"angle": "C5-C6-N7", "value_degrees": 117.3}
{"angle": "C6-N7-O8", "value_degrees": 119.7}
{"angle": "C6-N7-O9", "value_degrees": 115.7}
{"angle": "O8-N7-O9", "value_degrees": 124.6}